Electron affinities of radicals (calculated, gas phase, 298.15 K, from a machine-learned potential, ±0.02 eV)

radical	anion	electron affinity (eV)
C=COC(N)C=CC[NH]	C=COC(N)C=CC[NH-]	1.098
[CH2]C(=O)C=CCOC=C	C=COCC=CC([CH2-])=O	2.226
C=COC(F)C=C[O]	C=COC(F)C=C[O-]	2.593
[O]C(C=CCCO)CF	[O-]C(C=CCCO)CF	2.943
C=COCC=CC([NH])=O	C=COCC=CC([NH-])=O	3.066
C=COC([O])C=CCF	C=COC([O-])C=CCF	3.198
[C]#CC=CCOC=C	[C-]#CC=CCOC=C	3.342
C=COCC=CC([O])=O	C=COCC=CC(=O)[O-]	3.627